# Conformers (calculated, isolated molecules, atoms numbered as in the SMILES, hydrogens last, ±0.1 kcal/mol)

## C=CCCC(=O)/C=C(/O)C(=C)C

conformer: shape, energy above the lowest (kcal/mol)
- 1: C1-C2-C3-C4 115°; C2-C3-C4-C5 69°; C3-C4-C5-O6 8°; C4-C5-C7-C8 180°; C7-C8-O9-H21 179°, 0.00
- 2: C1-C2-C3-C4 0°; C2-C3-C4-C5 179°; C3-C4-C5-O6 -3°; C4-C5-C7-C8 176°; C7-C8-O9-H21 179°, 0.32
- 3: C1-C2-C3-C4 1°; C2-C3-C4-C5 -72°; C3-C4-C5-O6 -26°; C4-C5-C7-C8 -174°; C7-C8-O9-H21 -177°, 0.39
- 4: C1-C2-C3-C4 -117°; C2-C3-C4-C5 58°; C3-C4-C5-O6 -113°; C4-C5-C7-C8 -170°; C7-C8-O9-H21 -178°, 0.50
- 5: C1-C2-C3-C4 3°; C2-C3-C4-C5 66°; C3-C4-C5-O6 -121°; C4-C5-C7-C8 -170°; C7-C8-O9-H21 -178°, 0.80

## C=CCCC(=O)/C=C(\O)C(=O)O

- 1: C1-C2-C3-C4 117°; C2-C3-C4-C5 179°; C3-C4-C5-O6 -4°; C4-C5-C7-C8 -179°; C7-C8-O9-H21 0°; hydrogen bond O9-H···O6 1.65 Å, 0.00
- 2: C1-C2-C3-C4 0°; C2-C3-C4-C5 180°; C3-C4-C5-O6 -3°; C4-C5-C7-C8 -180°; C7-C8-O9-H21 0°; hydrogen bond O9-H···O6 1.65 Å, 0.13
- 3: C1-C2-C3-C4 -117°; C2-C3-C4-C5 60°; C3-C4-C5-O6 -115°; C4-C5-C7-C8 -178°; C7-C8-O9-H21 0°; hydrogen bond O9-H···O6 1.64 Å, 0.23
- 4: C1-C2-C3-C4 117°; C2-C3-C4-C5 178°; C3-C4-C5-O6 -3°; C4-C5-C7-C8 -180°; C7-C8-O9-H21 0°; hydrogen bond O9-H···O6 1.68 Å, 0.80
- 5: C1-C2-C3-C4 1°; C2-C3-C4-C5 180°; C3-C4-C5-O6 -1°; C4-C5-C7-C8 180°; C7-C8-O9-H21 0°; hydrogen bond O9-H···O6 1.69 Å, 0.93

## C=CCCC(=O)/C=C(/O)C(C)=O

- 1: C1-C2-C3-C4 -119°; C2-C3-C4-C5 59°; C3-C4-C5-O6 -120°; C4-C5-C7-C8 -150°; C7-C8-O9-H21 -178°; hydrogen bond O9-H···O12 1.86 Å, 0.00
- 2: C1-C2-C3-C4 -2°; C2-C3-C4-C5 -70°; C3-C4-C5-O6 -34°; C4-C5-C7-C8 -152°; C7-C8-O9-H21 -179°; hydrogen bond O9-H···O12 1.87 Å, 0.28
- 3: C1-C2-C3-C4 110°; C2-C3-C4-C5 -71°; C3-C4-C5-O6 -29°; C4-C5-C7-C8 -152°; C7-C8-O9-H21 -178°; hydrogen bond O9-H···O12 1.87 Å, 0.30
- 4: C1-C2-C3-C4 5°; C2-C3-C4-C5 66°; C3-C4-C5-O6 -126°; C4-C5-C7-C8 -152°; C7-C8-O9-H21 -179°; hydrogen bond O9-H···O12 1.87 Å, 0.32
- 5: C1-C2-C3-C4 -118°; C2-C3-C4-C5 -176°; C3-C4-C5-O6 -1°; C4-C5-C7-C8 -157°; C7-C8-O9-H21 -179°; hydrogen bond O9-H···O12 1.86 Å, 0.48

## C=CCCC(=O)/C=C(\O)C(C)=O

- 1: C1-C2-C3-C4 0°; C2-C3-C4-C5 -72°; C3-C4-C5-O6 -27°; C4-C5-C7-C8 178°; C7-C8-O9-H21 0°; hydrogen bond O9-H···O6 1.66 Å, 0.00
- 2: C1-C2-C3-C4 117°; C2-C3-C4-C5 -60°; C3-C4-C5-O6 114°; C4-C5-C7-C8 178°; C7-C8-O9-H21 0°; hydrogen bond O9-H···O6 1.66 Å, 0.01
- 3: C1-C2-C3-C4 -118°; C2-C3-C4-C5 -179°; C3-C4-C5-O6 102°; C4-C5-C7-C8 178°; C7-C8-O9-H21 0°; hydrogen bond O9-H···O6 1.66 Å, 0.19
- 4: C1-C2-C3-C4 117°; C2-C3-C4-C5 179°; C3-C4-C5-O6 100°; C4-C5-C7-C8 177°; C7-C8-O9-H21 0°; hydrogen bond O9-H···O6 1.66 Å, 0.28
- 5: C1-C2-C3-C4 3°; C2-C3-C4-C5 66°; C3-C4-C5-O6 -126°; C4-C5-C7-C8 180°; C7-C8-O9-H21 -1°; hydrogen bond O9-H···O6 1.66 Å, 0.32

## C=CCCC(=O)/C=C(/O)C(F)F

- 1: C1-C2-C3-C4 116°; C2-C3-C4-C5 70°; C3-C4-C5-O6 7°; C4-C5-C7-C8 176°; C7-C8-O9-H21 172°, 0.00
- 2: C1-C2-C3-C4 -118°; C2-C3-C4-C5 -177°; C3-C4-C5-O6 2°; C4-C5-C7-C8 175°; C7-C8-O9-H21 172°, 0.09
- 3: C1-C2-C3-C4 -118°; C2-C3-C4-C5 -179°; C3-C4-C5-O6 0°; C4-C5-C7-C8 -175°; C7-C8-O9-H21 -172°, 0.11
- 4: C1-C2-C3-C4 0°; C2-C3-C4-C5 179°; C3-C4-C5-O6 -2°; C4-C5-C7-C8 -175°; C7-C8-O9-H21 -172°, 0.25
- 5: C1-C2-C3-C4 -119°; C2-C3-C4-C5 58°; C3-C4-C5-O6 -114°; C4-C5-C7-C8 -164°; C7-C8-O9-H21 -171°, 0.61

## C=CCCC(=O)/C=C(\O)C1CC1

- 1: C1-C2-C3-C4 111°; C2-C3-C4-C5 -70°; C3-C4-C5-O6 -36°; C4-C5-C7-C8 178°; C7-C8-O9-H21 0°; hydrogen bond O9-H···O6 1.61 Å, 0.00
- 2: C1-C2-C3-C4 116°; C2-C3-C4-C5 68°; C3-C4-C5-O6 19°; C4-C5-C7-C8 -178°; C7-C8-O9-H21 0°; hydrogen bond O9-H···O6 1.62 Å, 1.69
- 3: C1-C2-C3-C4 -116°; C2-C3-C4-C5 -180°; C3-C4-C5-O6 -1°; C4-C5-C7-C8 179°; C7-C8-O9-H21 0°; hydrogen bond O9-H···O6 1.62 Å, 1.92
- 4: C1-C2-C3-C4 -117°; C2-C3-C4-C5 60°; C3-C4-C5-O6 -109°; C4-C5-C7-C8 -178°; C7-C8-O9-H21 0°; hydrogen bond O9-H···O6 1.61 Å, 2.45